Conformers, calculated (gas phase, atoms numbered as in the SMILES, hydrogens last, from a machine-learned potential, ±0.4 kJ/mol):

C=Cc1ccccc1NC

conformer	shape	ΔE (kJ/mol)
1	C1-C2-C3-C4 39°; C7-C8-N9-C10 -12°	0.00
2	C1-C2-C3-C4 151°; C7-C8-N9-C10 19°	1.55
3	C1-C2-C3-C4 39°; C7-C8-N9-C10 18°	4.18
4	C1-C2-C3-C4 31°; C7-C8-N9-C10 -110°	9.79
5	C1-C2-C3-C4 -160°; C7-C8-N9-C10 -111°	16.03

CC(C)c1cccc(C#N)c1

conformer	shape	ΔE (kJ/mol)
1	C1-C2-C4-C5 118°	0.00
2	C1-C2-C4-C5 62°	0.08

C=C/C(Cl)=C/[C@@]12CCCCC[C@@H]1CCC2

conformer	shape	ΔE (kJ/mol)
1	C1-C2-C3-Cl4 0°; C3-C5-C6-C7 61°	0.00
2	C1-C2-C3-Cl4 0°; C3-C5-C6-C7 57°	4.82
3	C1-C2-C3-Cl4 1°; C3-C5-C6-C7 67°	9.14
4	C1-C2-C3-Cl4 0°; C3-C5-C6-C7 -67°	9.69
5	C1-C2-C3-Cl4 1°; C3-C5-C6-C7 -177°	10.11

C=C/C(Cl)=C/[C@@]12CCCCC[C@H]1CCC2

conformer	shape	ΔE (kJ/mol)
1	C1-C2-C3-Cl4 0°; C3-C5-C6-C7 56°	0.00
2	C1-C2-C3-Cl4 0°; C3-C5-C6-C7 56°	3.38
3	C1-C2-C3-Cl4 -1°; C3-C5-C6-C7 62°	9.35
4	C1-C2-C3-Cl4 0°; C3-C5-C6-C7 56°	10.53

C/C=C/C=C/C1CCC1

conformer	shape	ΔE (kJ/mol)
1	C2-C3-C4-C5 -180°; C4-C5-C6-C7 -128°	0.00
2	C2-C3-C4-C5 180°; C4-C5-C6-C7 53°	8.03
3	C2-C3-C4-C5 34°; C4-C5-C6-C7 58°	21.26

C/C=C/C=C\C1CCC1

conformer	shape	ΔE (kJ/mol)
1	C2-C3-C4-C5 -179°; C4-C5-C6-C7 -129°	0.00
2	C2-C3-C4-C5 180°; C4-C5-C6-C7 -179°	7.70
3	C2-C3-C4-C5 41°; C4-C5-C6-C7 147°	11.25
4	C2-C3-C4-C5 -39°; C4-C5-C6-C7 109°	15.86